# Calculated conformers (gas phase, atoms numbered as in the SMILES, hydrogens last, ±0.4 kJ/mol)

## C=CCNC(=O)CBr

conformer,shape,energy above the lowest (kJ/mol)
1,C1-C2-C3-N4 -6°; C2-C3-N4-C5 107°; C3-N4-C5-O6 3°; N4-C5-C7-Br8 2°,0.0
2,C1-C2-C3-N4 -120°; C2-C3-N4-C5 -116°; C3-N4-C5-O6 -2°; N4-C5-C7-Br8 -7°,0.0
3,C1-C2-C3-N4 -119°; C2-C3-N4-C5 -124°; C3-N4-C5-O6 -2°; N4-C5-C7-Br8 -7°,0.1
4,C1-C2-C3-N4 2°; C2-C3-N4-C5 -80°; C3-N4-C5-O6 170°; N4-C5-C7-Br8 -76°,14.1

## C=CCNC(=O)CC#CC

conformer,shape,energy above the lowest (kJ/mol)
1,C1-C2-C3-N4 -120°; C2-C3-N4-C5 -121°; C3-N4-C5-O6 -2°; N4-C5-C7-C8 -3°,0.0
2,C1-C2-C3-N4 5°; C2-C3-N4-C5 -109°; C3-N4-C5-O6 -5°; N4-C5-C7-C8 -6°,0.0
3,C1-C2-C3-N4 -120°; C2-C3-N4-C5 -122°; C3-N4-C5-O6 -1°; N4-C5-C7-C8 -3°,0.0
4,C1-C2-C3-N4 -120°; C2-C3-N4-C5 -128°; C3-N4-C5-O6 0°; N4-C5-C7-C8 -4°,0.1

## C=CCNC(=O)CC(C)=O

conformer,shape,energy above the lowest (kJ/mol)
1,C1-C2-C3-N4 1°; C2-C3-N4-C5 -101°; C3-N4-C5-O6 -8°; N4-C5-C7-C8 -50°; C5-C7-C8-C9 -130°; hydrogen bond N4-H···O10 2.06 Å,0.0
2,C1-C2-C3-N4 2°; C2-C3-N4-C5 -103°; C3-N4-C5-O6 -7°; N4-C5-C7-C8 -37°; C5-C7-C8-C9 -149°; hydrogen bond N4-H···O10 1.98 Å,0.1
3,C1-C2-C3-N4 -121°; C2-C3-N4-C5 -115°; C3-N4-C5-O6 1°; N4-C5-C7-C8 35°; C5-C7-C8-C9 140°; hydrogen bond N4-H···O10 1.98 Å,1.4
4,C1-C2-C3-N4 -5°; C2-C3-N4-C5 139°; C3-N4-C5-O6 -2°; N4-C5-C7-C8 -25°; C5-C7-C8-C9 -153°; hydrogen bond N4-H···O10 1.93 Å,2.1

## C=CCNC(=O)C[C@H]1CO1

conformer,shape,energy above the lowest (kJ/mol)
1,C1-C2-C3-N4 -117°; C2-C3-N4-C5 -78°; C3-N4-C5-O6 -8°; N4-C5-C7-C8 -57°; C5-C7-C8-C9 -20°; hydrogen bond N4-H···O10 2.07 Å,0.0
2,C1-C2-C3-N4 122°; C2-C3-N4-C5 109°; C3-N4-C5-O6 3°; N4-C5-C7-C8 49°; C5-C7-C8-C9 -143°; hydrogen bond N4-H···O10 2.13 Å,0.1
3,C1-C2-C3-N4 108°; C2-C3-N4-C5 -83°; C3-N4-C5-O6 -11°; N4-C5-C7-C8 -63°; C5-C7-C8-C9 -17°; hydrogen bond N4-H···O10 2.15 Å,2.2
4,C1-C2-C3-N4 120°; C2-C3-N4-C5 146°; C3-N4-C5-O6 -5°; N4-C5-C7-C8 -58°; C5-C7-C8-C9 -19°; hydrogen bond N4-H···O10 2.11 Å,2.2

## C=CCNC(=O)CC=C

conformer,shape,energy above the lowest (kJ/mol)
1,C1-C2-C3-N4 -120°; C2-C3-N4-C5 -92°; C3-N4-C5-O6 -5°; N4-C5-C7-C8 25°; C5-C7-C8-C9 -112°,0.0
2,C1-C2-C3-N4 -121°; C2-C3-N4-C5 -90°; C3-N4-C5-O6 -9°; N4-C5-C7-C8 -101°; C5-C7-C8-C9 120°,3.2
3,C1-C2-C3-N4 120°; C2-C3-N4-C5 125°; C3-N4-C5-O6 2°; N4-C5-C7-C8 127°; C5-C7-C8-C9 -127°,3.3
4,C1-C2-C3-N4 120°; C2-C3-N4-C5 124°; C3-N4-C5-O6 0°; N4-C5-C7-C8 -119°; C5-C7-C8-C9 127°,3.4
5,C1-C2-C3-N4 -120°; C2-C3-N4-C5 -138°; C3-N4-C5-O6 2°; N4-C5-C7-C8 111°; C5-C7-C8-C9 -125°,3.5

## C=CCNC(=O)CC=O

conformer,shape,energy above the lowest (kJ/mol)
1,C1-C2-C3-N4 -121°; C2-C3-N4-C5 -85°; C3-N4-C5-O6 -4°; N4-C5-C7-C8 -15°; C5-C7-C8-O9 9°; hydrogen bond N4-H···O9 1.96 Å,0.0
2,C1-C2-C3-N4 112°; C2-C3-N4-C5 -84°; C3-N4-C5-O6 -5°; N4-C5-C7-C8 -14°; C5-C7-C8-O9 8°; hydrogen bond N4-H···O9 1.95 Å,2.7
3,C1-C2-C3-N4 121°; C2-C3-N4-C5 116°; C3-N4-C5-O6 3°; N4-C5-C7-C8 120°; C5-C7-C8-O9 -132°,4.6